**Effects of one substituent, calculated (gas phase, 298.15 K, ±0.02 eV)**

**Bond dissociation enthalpy**

substituent,molecule,product,bond dissociation enthalpy (eV)
bromo,[N-]=[N+]=CCC(=O)OCBr,[N-]=[N+]=C[CH]C(=O)OCBr + [H],3.210
acetoxy,CC(=O)OCOC(=O)CC=[N+]=[N-],CC(=O)OCOC(=O)[CH]C=[N+]=[N-] + [H],3.224
cyclopropyl,[N-]=[N+]=CCC(=O)OCC1CC1,[N-]=[N+]=C[CH]C(=O)OCC1CC1 + [H],3.248
acetyl,CC(=O)COC(=O)CC=[N+]=[N-],CC(=O)COC(=O)[CH]C=[N+]=[N-] + [H],3.254
H,COC(=O)CC=[N+]=[N-],COC(=O)[CH]C=[N+]=[N-] + [H],3.289
phenyl,[N-]=[N+]=CCC(=O)OCc1ccccc1,[N-]=[N+]=C[CH]C(=O)OCc1ccccc1 + [H],3.298
carboxy,[N-]=[N+]=CCC(=O)OCC(=O)O,[N-]=[N+]=C[CH]C(=O)OCC(=O)O + [H],3.312

**Deprotonation enthalpy**

substituent,molecule,product,deprotonation enthalpy (eV)
cyanomethyl,N#CCNC(C(N)=O)C(=O)O,N#CCNC(C(N)=O)C(=O)[O-],14.106
phenoxy,NC(=O)C(NOc1ccccc1)C(=O)O,NC(=O)C(NOc1ccccc1)C(=O)[O-],14.252
2-thienyl,NC(=O)C(Nc1cccs1)C(=O)O,NC(=O)C(Nc1cccs1)C(=O)[O-],14.256
H,NC(=O)C(N)C(=O)O,NC(=O)C(N)C(=O)[O-],14.334
dimethylphosphino,CP(C)NC(C(N)=O)C(=O)O,CP(C)NC(C(N)=O)C(=O)[O-],14.347
cyclopropyl,NC(=O)C(NC1CC1)C(=O)O,NC(=O)C(NC1CC1)C(=O)[O-],14.555
tert-butyl,CC(C)(C)NC(C(N)=O)C(=O)O,CC(C)(C)NC(C(N)=O)C(=O)[O-],14.655

**Proton affinity**

substituent,molecule,product,proton affinity (eV)
carboxy,CN(C)CC(N)CC(=O)O,CN(C)CC([NH3+])CC(=O)O,9.978
methyl,CCC(N)CN(C)C,CCC([NH3+])CN(C)C,10.021
hydroxy,CN(C)CC(N)CO,CN(C)CC([NH3+])CO,10.025
ethyl,CCCC(N)CN(C)C,CCCC([NH3+])CN(C)C,10.070
acetyl,CC(=O)CC(N)CN(C)C,CC(=O)CC([NH3+])CN(C)C,10.173
methoxycarbonyl,COC(=O)CC(N)CN(C)C,COC(=O)CC([NH3+])CN(C)C,10.239
acetamido,CC(=O)NCC(N)CN(C)C,CC(=O)NCC([NH3+])CN(C)C,10.435
aminomethyl,CN(C)CC(N)CCN,CN(C)CC([NH3+])CCN,10.466